Calculated positions (bohr), relaxed molecules. Atoms in the order of the SMILES, hydrogens last

# N#C/C=C/C=C/C=C/C(=O)O

Bonds of each atom but hydrogen, with their lengths:
N1: C2 2.191
C2: N1 2.191, C3 2.693
C3: C2 2.693, C4 2.545, H12 2.043
C4: C3 2.545, C5 2.724, H13 2.048
C5: C4 2.724, C6 2.547, H14 2.049
C6: C5 2.547, C7 2.726, H15 2.050
C7: C6 2.726, C8 2.537, H16 2.049
C8: C7 2.537, C9 2.786, H17 2.041
C9: C8 2.786, O10 2.277, O11 2.550
O10: C9 2.277
O11: C9 2.550, H18 1.824

Angles: N1–C2–C3 179°, C2–C3–C4 122°, C3–C4–C5 123°, C4–C5–C6 123°, C5–C6–C7 123°, C6–C7–C8 123°, C7–C8–C9 120°, C8–C9–O10 126°, C8–C9–O11 111°, O10–C9–O11 123°

C3=C4 E: C2 and C5 on opposite sides
C5=C6 E: C4 and C7 on opposite sides
C7=C8 E: C6 and C9 on opposite sides

atom x y z
N1 -6.865 5.976 -6.691
C2 -6.043 4.321 -5.514
C3 -5.060 2.267 -4.077
C4 -2.869 2.447 -2.794
C5 -1.837 0.397 -1.327
C6 0.349 0.594 -0.034
C7 1.389 -1.449 1.441
C8 3.556 -1.269 2.747
C9 4.487 -3.448 4.212
O10 3.456 -5.470 4.395
O11 6.697 -2.914 5.367
H12 -6.160 0.545 -4.060
H13 -1.818 4.204 -2.852
H14 -2.886 -1.363 -1.278
H15 1.393 2.358 -0.082
H16 0.366 -3.223 1.502
H17 4.672 0.440 2.769
H18 7.173 -4.422 6.277

# CC/C=C/C=C/CC(=O)O

Bonds of each atom but hydrogen, with their lengths:
C1: C2 2.886, H11 2.059, H12 2.057, H13 2.059
C2: C1 2.886, C3 2.824, H14 2.061, H15 2.066
C3: C2 2.824, C4 2.531, H16 2.055
C4: C3 2.531, C5 2.745, H17 2.051
C5: C4 2.745, C6 2.530, H18 2.052
C6: C5 2.530, C7 2.821, H19 2.047
C7: C6 2.821, C8 2.848, H20 2.058, H21 2.070
C8: C7 2.848, O9 2.272, O10 2.550
O9: C8 2.272
O10: C8 2.550, H22 1.826

Angles: C1–C2–C3 112°, C2–C3–C4 125°, C3–C4–C5 124°, C4–C5–C6 124°, C5–C6–C7 123°, C6–C7–C8 113°, C7–C8–O9 126°, C7–C8–O10 111°, O9–C8–O10 123°

C3=C4 E: C2 and C5 on opposite sides
C5=C6 E: C4 and C7 on opposite sides

atom x y z
C1 -2.888 -7.292 0.421
C2 -4.120 -4.685 0.539
C3 -2.541 -2.706 -0.712
C4 -1.584 -0.673 0.452
C5 -0.023 1.204 -0.803
C6 0.912 3.253 0.349
C7 2.492 5.186 -0.964
C8 4.865 5.833 0.471
O9 5.299 5.320 2.641
O10 6.494 7.149 -0.984
H11 -2.539 -7.848 -1.531
H12 -4.090 -8.721 1.283
H13 -1.079 -7.285 1.405
H14 -4.456 -4.151 2.501
H15 -5.966 -4.772 -0.385
H16 -2.124 -2.984 -2.705
H17 -1.976 -0.373 2.443
H18 0.389 0.888 -2.788
H19 0.532 3.567 2.336
H20 3.008 4.586 -2.864
H21 1.462 6.969 -1.177
H22 7.929 7.534 0.078

# COC/C=C(/C)Br

Bonds of each atom but hydrogen, with their lengths:
C1: O2 2.670, H8 2.051, H9 2.066, H10 2.067
O2: C1 2.670, C3 2.674
C3: O2 2.674, C4 2.828, H11 2.059, H12 2.065
C4: C3 2.828, C5 2.517, H13 2.049
C5: C4 2.517, C6 2.818, Br7 3.600
C6: C5 2.818, H14 2.059, H15 2.056, H16 2.059
Br7: C5 3.600

Angles: C1–O2–C3 112°, O2–C3–C4 112°, C3–C4–C5 128°, C4–C5–C6 126°, C4–C5–Br7 121°, C6–C5–Br7 113°

C4=C5 Z: C3 and Br7 on the same side

atom x y z
C1 2.335 -1.174 3.684
O2 0.228 -2.732 3.173
C3 -0.306 -2.867 0.556
C4 -1.447 -0.463 -0.402
C5 -0.549 1.088 -2.169
C6 -1.774 3.474 -3.034
Br7 2.544 0.392 -3.874
H8 2.623 -1.201 5.715
H9 2.014 0.771 3.066
H10 4.028 -1.894 2.741
H11 -1.656 -4.407 0.344
H12 1.400 -3.340 -0.507
H13 -3.205 0.105 0.485
H14 -2.212 3.379 -5.044
H15 -3.512 3.786 -1.981
H16 -0.513 5.077 -2.748

# O[C@@H]1CC[C@@H](C2CCC2)CC1

Bonds of each atom but hydrogen, with their lengths:
O1: C2 2.689, H12 1.814
C2: O1 2.689, C3 2.872, C11 2.862, H13 2.074
C3: C2 2.872, C4 2.881, H14 2.068, H15 2.066
C4: C3 2.881, C5 2.887, H16 2.064, H17 2.070
C5: C4 2.887, C6 2.858, C10 2.886, H18 2.075
C6: C5 2.858, C7 2.921, C9 2.923, H19 2.069
C7: C6 2.921, C8 2.918, H20 2.058, H21 2.062
C8: C7 2.918, C9 2.919, H22 2.057, H23 2.055
C9: C6 2.923, C8 2.919, H24 2.055, H25 2.063
C10: C5 2.886, C11 2.883, H26 2.063, H27 2.069
C11: C2 2.862, C10 2.883, H28 2.060, H29 2.067

Angles: O1–C2–C3 112°, O1–C2–C11 107°, C3–C2–C11 111°, C2–C3–C4 111°, C3–C4–C5 112°, C4–C5–C6 111°, C4–C5–C10 110°, C6–C5–C10 111°, C5–C6–C7 119°, C5–C6–C9 119°, C7–C6–C9 88°, C6–C7–C8 88°, C7–C8–C9 88°, C6–C9–C8 88°, C5–C10–C11 112°, C2–C11–C10 111°

C5 [C@@H]: H18, C6, C10 clockwise seen from C4

atom x y z
O1 -7.363 -1.040 -2.373
C2 -4.993 0.094 -1.800
C3 -2.870 -0.979 -3.410
C4 -0.329 0.138 -2.638
C5 0.217 -0.290 0.164
C6 2.717 0.869 0.924
C7 3.796 0.316 3.581
C8 6.460 0.261 2.391
C9 5.192 -0.211 -0.195
C10 -1.950 0.740 1.767
C11 -4.491 -0.371 0.979
H12 -7.676 -0.834 -4.148
H13 -5.103 2.140 -2.122
H14 -2.852 -3.032 -3.165
H15 -3.246 -0.604 -5.407
H16 1.185 -0.670 -3.785
H17 -0.330 2.175 -3.005
H18 0.339 -2.336 0.489
H19 2.654 2.914 0.614
H20 3.428 1.667 5.089
H21 3.226 -1.564 4.209
H22 7.341 2.119 2.456
H23 7.796 -1.139 3.081
H24 5.995 0.697 -1.854
H25 4.989 -2.231 -0.563
H26 -1.596 0.350 3.762
H27 -2.002 2.798 1.563
H28 -6.027 0.432 2.092
H29 -4.503 -2.413 1.298